# Conformers of N#C[C@H]1C[C@H]2[C@@H](CNCN[C@@H]3C[C@@H]([N+](=O)[O-])CN[C@@H]23)CN1, calculated (gas phase, atoms numbered as in the SMILES, hydrogens last, from a machine-learned potential, ±0.4 kJ/mol)

| conformer | shape | ΔE (kJ/mol) |
| --- | --- | --- |
| 1 | C12-C13-N14-O15 51° | 0.00 |
| 2 | C12-C13-N14-O15 177°; C2 on C3 axial; C19 on C5 equatorial; C7 on C6 equatorial; N10 on C11 equatorial; N14 on C13 axial; C5 on C19 equatorial | 0.02 |
| 3 | C12-C13-N14-O15 157° | 5.48 |